## Isomers (calculated, isolated molecules, 298.15 K)

### C13H21NO6S2 (±0.9 kcal/mol)

isomer,ΔH relative to the lowest isomer listed (kcal/mol)
CS(=O)(=O)CC(=O)CC(=O)[C@H]1CCC[C@@H](S)N(C(=O)O)CC1,0.0
CCOc1cc([C@](C)(N)CO)cc(S(C)(=O)=O)c1S(C)(=O)=O,36.3

### C6H5F3O2 (±0.2 kcal/mol)

isomer,ΔH relative to the lowest isomer listed (kcal/mol)
O=C/C=C/[C@H](C=O)C(F)(F)F,0.0
O=C/C=C\[C@H](C=O)C(F)(F)F,1.4

### C11H18N2O3Si (±0.7 kcal/mol)

isomer,ΔH relative to the lowest isomer listed (kcal/mol)
CC(C)C[Si](C)(C)Oc1nnccc1C(=O)O,0.0
C[Si](C)(C)[C@H](O)Cc1ccnc(N)c1C(=O)O,2.3
COc1c(NO)ccc([Si](C)(C)C)c1/C=N/O,103.1

### C7H12O2Si (±0.5 kcal/mol)

isomer,ΔH relative to the lowest isomer listed (kcal/mol)
C=C/C=C(\COC)C(=O)[SiH3],0.0
C=C[C@H]([SiH3])OC/C=C/C=O,1.9

### C12H11BrO (±0.2 kcal/mol)

isomer,ΔH relative to the lowest isomer listed (kcal/mol)
Br/C=C/C=C/C=C\Oc1ccccc1,0.0
Br/C=C/C=C/C=C/Oc1ccccc1,0.4
Br/C=C/C=C\C=C/Oc1ccccc1,1.3
Br/C=C/C=C\C=C\Oc1ccccc1,1.6

### C5H6Br2O (±0.18 kcal/mol)

isomer,ΔH relative to the lowest isomer listed (kcal/mol)
O=C(/C=C/CBr)CBr,0.0
O=C(/C=C\CBr)CBr,1.5

### C10H11NO3 (±0.6 kcal/mol)

isomer,ΔH relative to the lowest isomer listed (kcal/mol)
CC(=O)c1cccc(NCC(=O)O)c1,0.0
CC(=O)OCNc1cccc(C=O)c1,8.1
COC(=O)CNc1cccc(C=O)c1,16.1

### C9H12ClF3N2O2S2 (±0.3 kcal/mol)

isomer,ΔH relative to the lowest isomer listed (kcal/mol)
C#C[C@]1(S)C[C@H](S(N)(=O)=O)C[C@@H](Cl)[C@@H](C(F)(F)F)N1,0.0
C#C[C@]1(S)C[C@H](S(N)(=O)=O)C[C@@H](Cl)[C@H](C(F)(F)F)N1,1.0
C#C[C@]1(S)C[C@H](S(N)(=O)=O)C[C@H](Cl)[C@H](C(F)(F)F)N1,2.3
C#C[C@]1(S)C[C@H](S(N)(=O)=O)C[C@H](Cl)[C@@H](C(F)(F)F)N1,2.7